**Calculated electron affinities of radicals (gas phase, 298.15 K, from a machine-learned potential, ±0.6 kcal/mol)**

| radical | anion | electron affinity (kcal/mol) |
| --- | --- | --- |
| [CH2]C(=O)NCC=Cc1cccc(NC(C)=O)c1 | [CH2-]C(=O)NCC=Cc1cccc(NC(C)=O)c1 | 50.7 |
| CC(=O)[N]CC=Cc1cccc(NC(C)=O)c1 | CC(=O)[N-]CC=Cc1cccc(NC(C)=O)c1 | 78.3 |
| CC(=O)[N]c1cccc(C=CCNC(C)=O)c1 | CC(=O)[N-]c1cccc(C=CCNC(C)=O)c1 | 74.2 |
| [CH2]C(=O)Nc1cccc(C=CCNC(C)=O)c1 | [CH2-]C(=O)Nc1cccc(C=CCNC(C)=O)c1 | 58.1 |
| [CH2]S(=O)(=O)C1CCCN(C#N)SC1N=Cc1cccnn1 | [CH2-]S(=O)(=O)C1CCCN(C#N)SC1N=Cc1cccnn1 | 66.6 |
| CS(=O)(=O)[C]1CCCN(C#N)SC1N=Cc1cccnn1 | CS(=O)(=O)[C-]1CCCN(C#N)SC1N=Cc1cccnn1 | 63.6 |